**Molecules in contact, computed (isolated molecules, best geometry found, against the relaxed molecules far apart, machine-learned potential, ±0.1 kcal/mol)**

pair: interaction energy (kcal/mol)
- [OH3+] with CCCC: -15.8
- c1cnc[nH]1 with O=S=O: -7.5

18
[OH3+] and CCCC, interaction energy -15.8 kcal/mol
O 0.5564 1.3033 -2.0246
H 0.9479 0.7339 -1.3073
H -0.4200 1.2461 -1.9022
H 0.8276 1.0147 -2.9118
C 1.4268 -1.0636 1.4904
C 0.6350 -0.3106 0.4284
C -0.8662 -0.2916 0.7042
C -1.7083 0.4527 -0.3269
H 1.0908 -2.0969 1.5476
H 1.2781 -0.6039 2.4651
H 2.4918 -1.0624 1.2723
H 0.8229 -0.8110 -0.5381
H 1.0168 0.7245 0.4054
H -1.2166 -1.3214 0.7726
H -1.0285 0.1584 1.6836
H -1.4442 1.5174 -0.3722
H -1.6458 -0.0210 -1.3165
H -2.7645 0.4315 -0.0700

12
c1cnc[nH]1 and O=S=O, interaction energy -7.5 kcal/mol
C -0.8142 -1.5579 -0.2359
C 0.1538 -0.8727 0.4385
N 0.3760 0.3437 -0.1656
C -0.4455 0.3935 -1.1876
N -1.1873 -0.7366 -1.2741
H -1.2594 -2.5222 -0.0804
H 0.6994 -1.1616 1.3191
H -0.5435 1.2116 -1.8787
H -1.8862 -0.9339 -1.9659
O 2.0294 0.9166 2.2759
S 1.9145 1.9347 1.2711
O 0.9630 2.9849 1.4836